# Conformers of OC[C@H]1CCN(C(F)(F)F)C1 (computed, gas phase, atoms numbered as in the SMILES, hydrogens last, ±0.004 eV)

| conformer | shape | energy above the lowest (eV) |
| --- | --- | --- |
| 1 | H12-O1-C2-C3 -42°; O1-C2-C3-C4 -49°; C5-N6-C7-F8 176°; hydrogen bond O1-H···N6 2.12 Å | 0.000 |
| 2 | H12-O1-C2-C3 174°; O1-C2-C3-C4 177°; C5-N6-C7-F8 58° | 0.023 |
| 3 | H12-O1-C2-C3 -176°; O1-C2-C3-C4 62°; C5-N6-C7-F8 58° | 0.046 |
| 4 | H12-O1-C2-C3 81°; O1-C2-C3-C4 175°; C5-N6-C7-F8 58° | 0.055 |
| 5 | H12-O1-C2-C3 -68°; O1-C2-C3-C4 -177°; C5-N6-C7-F8 -57° | 0.068 |